Binding of pairs of molecules (computed, gas phase, best geometry found, against the relaxed molecules far apart, from a machine-learned potential, ±0.1 kcal/mol)

pair: binding energy (kcal/mol), closest contact
- C/C=C/C=C/O with CCO (ethanol): 7.0, H···O 1.81 Å
- CCNC(=O)O with N (ammonia): 10.3, H···N 1.77 Å

23
C/C=C/C=C/O and CCO, binding energy 7.0 kcal/mol
C 4.1513 1.6503 1.4932
C 2.7522 2.0028 1.1033
C 1.9482 1.2139 0.3773
C 0.5925 1.5509 -0.0056
C -0.1689 0.7296 -0.7395
O -1.4299 1.0476 -1.1151
H 4.4288 0.6710 1.1058
H 4.8649 2.3814 1.1101
H 4.2676 1.6319 2.5780
H 2.3732 2.9642 1.4353
H 2.3269 0.2511 0.0436
H 0.1820 2.5031 0.3076
H 0.2043 -0.2333 -1.0748
H -1.8257 0.2822 -1.5583
C -2.3175 -2.4657 0.1523
C -3.2943 -1.7344 -0.7406
O -2.6789 -1.2656 -1.9450
H -2.8112 -2.7840 1.0696
H -1.4831 -1.8181 0.4166
H -1.9268 -3.3555 -0.3431
H -3.6682 -0.8392 -0.2498
H -4.1490 -2.3653 -0.9901
H -2.3385 -2.0190 -2.4307

17
CCNC(=O)O and N, binding energy 10.3 kcal/mol
C 2.3747 -0.9934 -0.0140
C 1.7593 -0.0819 1.0355
N 0.9479 0.9804 0.4721
C -0.3110 0.8236 -0.0019
O -0.9241 1.7057 -0.5810
O -0.8036 -0.3925 0.2512
H 2.9762 -1.7682 0.4609
H 3.0151 -0.4291 -0.6910
H 1.5924 -1.4744 -0.5974
H 1.1361 -0.6589 1.7142
H 2.5380 0.3919 1.6317
H 1.3750 1.8514 0.2168
H -1.7312 -0.4101 -0.1011
N -3.2970 -0.0378 -0.8261
H -3.5885 -0.4569 -1.6979
H -4.1185 0.0583 -0.2457
H -2.9407 0.8919 -1.0265